Reaction thermochemistry, computed (isolated molecules, 298.15 K, ±3 kJ/mol)

| reaction | heat of reaction (kJ/mol) |
| --- | --- |
| C=CC=C(OC)C(=O)C#CC + hydroxylamine, NO -> C=CC=C(OC)C(C#CC)=NO + water, O | -51 |
| C=CC=C(OC)C(=O)C#CC + hydrogen, [H][H] -> C=CCC(OC)C(=O)C#CC | -87 |
| C=CC=C(OC)C(=O)C#CC + chlorine, ClCl -> C=CC=C(OC)C(=O)C#CCCl + hydrogen chloride, Cl | -98 |
| C=CC=C(OC)C(=O)C#CC + ethylene, C=C -> CC#CC(=O)C1(OC)C=CCCC1 | -153 |
| C=CC=C(OC)C(=O)C#CC + chlorine, ClCl -> C=CC=C(OCCl)C(=O)C#CC + hydrogen chloride, Cl | -134 |
| C=CC=C(OC)C(=O)C#CC + water, O -> C=CC(O)C(OC)C(=O)C#CC | -9 |
| C=CC=C(OC)C(=O)C#CC + hydrogen, [H][H] -> CC#CC(=O)C(=CCC)OC | -108 |